Reaction thermochemistry, computed (isolated molecules, 298.15 K, ±2 kJ/mol)

reaction: type | heat of reaction (kJ/mol) | ΔG (kJ/mol)
methyloxirane, CC1CO1 + water, O → CC(O)CO: opening of the epoxide with water | -93.7 | -50.1
methyloxirane, CC1CO1 + chlorine, ClCl → CC1OC1Cl + hydrogen chloride, Cl: chlorination of a saturated carbon | -129.7 | -128.2
dimethylaminooxirane, CN(C)C1CO1 + chlorine, ClCl → CN(C)C1OC1Cl + hydrogen chloride, Cl: chlorination of a saturated carbon | -128.7 | -127.5
dimethylaminooxirane, CN(C)C1CO1 + chlorine, ClCl → CN(CCl)C1CO1 + hydrogen chloride, Cl: chlorination of a saturated carbon | -140.6 | -139.3
methoxyoxirane, COC1CO1 + water, O → COC(O)CO: opening of the epoxide with water | -112.1 | -66.8
methoxyoxirane, COC1CO1 + chlorine, ClCl → COC1OC1Cl + hydrogen chloride, Cl: chlorination of a saturated carbon | -126.8 | -125.4
dimethylphosphinooxirane, CP(C)C1CO1 + chlorine, ClCl → CP(C)C1OC1Cl + hydrogen chloride, Cl: chlorination of a saturated carbon | -128.8 | -127.6
dimethylphosphinooxirane, CP(C)C1CO1 + chlorine, ClCl → CP(CCl)C1CO1 + hydrogen chloride, Cl: chlorination of a saturated carbon | -104.6 | -103.2
methylsulfonyloxirane, CS(=O)(=O)C1CO1 + chlorine, ClCl → O=S(=O)(CCl)C1CO1 + hydrogen chloride, Cl: chlorination of a saturated carbon | -94.4 | -92.3
methylsulfonyloxirane, CS(=O)(=O)C1CO1 + water, O → CS(=O)(=O)C(O)CO: opening of the epoxide with water | -119.1 | -71.9
methylthiooxirane, CSC1CO1 + hydrogen peroxide, OO → methylsulfinyloxirane, CS(=O)C1CO1 + water, O: oxidation of the sulfur atom with hydrogen peroxide | -209.2 | -201.2
methylthiooxirane, CSC1CO1 + chlorine, ClCl → ClCSC1CO1 + hydrogen chloride, Cl: chlorination of a saturated carbon | -112.5 | -110.1
trimethylsilyloxirane, C[Si](C)(C)C1CO1 + water, O → C[Si](C)(C)C(O)CO: opening of the epoxide with water | -87.2 | -43.4
trimethylsilyloxirane, C[Si](C)(C)C1CO1 + chlorine, ClCl → C[Si](C)(CCl)C1CO1 + hydrogen chloride, Cl: chlorination of a saturated carbon | -106.3 | -104.1
chloromethyloxirane, ClCC1CO1 + chlorine, ClCl → ClC(Cl)C1CO1 + hydrogen chloride, Cl: chlorination of a saturated carbon | -109.5 | -106.9
chloromethyloxirane, ClCC1CO1 → C=C1CO1 + hydrogen chloride, Cl: loss of hydrogen chloride | 84.2 | 40.9